## Electron affinities of radicals, calculated (isolated molecules, 298.15 K, ±2 kJ/mol)

| radical | anion | electron affinity (kJ/mol) |
| --- | --- | --- |
| [NH]C1C=C1C1CCC1 | [NH-]C1C=C1C1CCC1 | 83 |
| [NH]N(CC(F)F)c1ccc(C#Cc2ccc(CO)cn2)cc1 | [NH-]N(CC(F)F)c1ccc(C#Cc2ccc(CO)cn2)cc1 | 147 |
| CS[CH]C(=O)N(C)C[N+](=O)[O-] | CS[CH-]C(=O)N(C)C[N+](=O)[O-] | 205 |
| O=C(O)[C](Br)Cc1ccccc1 | O=C(O)[C-](Br)Cc1ccccc1 | 209 |
| [CH2]C(=O)c1nc(C2CC2)c[nH]1 | [CH2-]C(=O)c1nc(C2CC2)c[nH]1 | 210 |
| CC(=O)CC(=O)[CH]Cc1ccccc1 | CC(=O)CC(=O)[CH-]Cc1ccccc1 | 226 |
| [CH2]C(=O)CC(=O)CCc1ccccc1 | [CH2-]C(=O)CC(=O)CCc1ccccc1 | 231 |
| [CH2]C(=O)Oc1cc(Cl)no1 | [CH2-]C(=O)Oc1cc(Cl)no1 | 274 |
| CC(=O)[CH]C(=O)CCc1ccccc1 | CC(=O)[CH-]C(=O)CCc1ccccc1 | 285 |
| CC(=O)C1=NC(C2CC2)=C[N]1 | CC(=O)c1nc(C2CC2)c[n-]1 | 289 |
| [O]C(=O)C(Br)Cc1ccccc1 | O=C([O-])C(Br)Cc1ccccc1 | 382 |